Calculated tautomers (isolated molecules, 298.15 K, ±0.6 kcal/mol)

| tautomer A | tautomer B | ΔH (A to B) (kcal/mol) | ΔG (A to B) (kcal/mol) | B at equilibrium (%) |
| --- | --- | --- | --- | --- |
| Cc1ccc(F)cc1S | CC1C=CC(F)=CC1=S | 24.2 | 24.3 | <1 |
| CC=Cc1cccc(O)c1 | CC=CC1=CC=CC(=O)C1 | 14.5 | 14.2 | <1 |
| O=C1OC(c2ccccc2)CC1S | OC1OC(c2ccccc2)CC1=S | 24.2 | 24.3 | <1 |
| O=C1OC(c2ccccc2)CC1S | OC1OC(c2ccccc2)C=C1S | 22.4 | 22.1 | <1 |
| O=C1OC(c2ccccc2)CC1S | OC1=C(S)CC(c2ccccc2)O1 | 20.1 | 20.1 | <1 |
| CC(=O)OCC(=O)Nc1cccc(F)c1 | C=C(O)OCC(=O)Nc1cccc(F)c1 | 25.6 | 26.1 | <1 |
| CC(=O)OCC(=O)Nc1cccc(F)c1 | C=C(O)OC=C(O)Nc1cccc(F)c1 | 51.5 | 51.6 | <1 |
| CC(=O)OCC(=O)Nc1cccc(F)c1 | CC(=O)OCC(O)=Nc1cccc(F)c1 | 12.3 | 12.2 | <1 |
| CC(=O)OCC(=O)Nc1cccc(F)c1 | C=C(O)OCC(O)=Nc1cccc(F)c1 | 38.5 | 39.2 | <1 |